Calculated reaction energies (isolated molecules, 298.15 K, from a machine-learned potential, ±3 kJ/mol)

reaction: heat of reaction (kJ/mol)
CN1CCC(S)CC1=O + ClCl (chlorine) → CN1CCC(S)(Cl)CC1=O + Cl (hydrogen chloride): -124
CN1CCC(S)CC1=O + ClCl (chlorine) → CN1CC(Cl)C(S)CC1=O + Cl (hydrogen chloride): -124
CN1CCCCC1=O + ClCl (chlorine) → O=C1CCCCN1CCl + Cl (hydrogen chloride): -129
CN1CCCCC1=O + ClCl (chlorine) → CN1CC(Cl)CCC1=O + Cl (hydrogen chloride): -127
COC1CCNC(=O)C1 + ClCl (chlorine) → COC1CC(=O)NC(Cl)C1 + Cl (hydrogen chloride): -135
COC1CCNC(=O)C1 + ClCl (chlorine) → COC1(Cl)CCNC(=O)C1 + Cl (hydrogen chloride): -145
CON1CCCCC1=O + ClCl (chlorine) → CON1C(=O)CCCC1Cl + Cl (hydrogen chloride): -132
CON1CCCCC1=O + ClCl (chlorine) → CON1CCCC(Cl)C1=O + Cl (hydrogen chloride): -115
CSC1CCNC(=O)C1 + OO (hydrogen peroxide) → CS(=O)C1CCNC(=O)C1 + O (water): -219
CSC1CCNC(=O)C1 + ClCl (chlorine) → O=C1CC(SCCl)CCN1 + Cl (hydrogen chloride): -115
CSC1CCNC(=O)C1 + ClCl (chlorine) → CSC1CC(=O)NCC1Cl + Cl (hydrogen chloride): -119
CSN1CCCCC1=O + ClCl (chlorine) → CSN1CCCC(Cl)C1=O + Cl (hydrogen chloride): -113
CSN1CCCCC1=O + ClCl (chlorine) → CSN1CCC(Cl)CC1=O + Cl (hydrogen chloride): -130
N#CC1CCNC(=O)C1 + ClCl (chlorine) → N#CC1CCNC(=O)C1Cl + Cl (hydrogen chloride): -107
N#CC1CCNC(=O)C1 + ClCl (chlorine) → N#CC1CC(=O)NC(Cl)C1 + Cl (hydrogen chloride): -134
N#CC1CCNC(=O)C1 + C (methane) → C#N (hydrogen cyanide) + CC1CCNC(=O)C1: 30
N#CC1CCNC(=O)C1 + O (water) → NC(=O)C1CCNC(=O)C1: -78
N#CN1CCCCC1=O + O (water) → NC(=O)N1CCCCC1=O: -148
N#CN1CCCCC1=O + ClCl (chlorine) → N#CN1CCC(Cl)CC1=O + Cl (hydrogen chloride): -124
N#CN1CCCCC1=O + ClCl (chlorine) → N#CN1C(=O)CCCC1Cl + Cl (hydrogen chloride): -124